Computed heats of reaction (isolated molecules, 298.15 K, from a machine-learned potential, ±3 kJ/mol)

reaction	type	reaction enthalpy (kJ/mol)
CCc1ccc(O)nc1Cl + Cl ⇌ CCc1ccc(O)nc1 + ClCl	reverse of the chlorination of the aromatic ring	130
CC + Cc1ccc(S)nc1 ⇌ CCc1ccc(S)nc1 + C	reverse of the exchange of groups with methane	-11
Cc1ccc(OCCl)nc1 + Cl ⇌ COc1ccc(C)cn1 + ClCl	reverse of the chlorination of a saturated carbon	124
COc1ccc(F)nc1[N+](=O)[O-] + O ⇌ COc1ccc(F)nc1 + O[N+](=O)[O-]	reverse of the nitration of the aromatic ring with nitric acid	96
COc1ccc(O)c([N+](=O)[O-])n1 + O ⇌ COc1ccc(O)cn1 + O[N+](=O)[O-]	reverse of the nitration of the aromatic ring with nitric acid	142
CSc1cc([N+](=O)[O-])c(C)cn1 + O ⇌ CSc1ccc(C)cn1 + O[N+](=O)[O-]	reverse of the nitration of the aromatic ring with nitric acid	112